Relaxed molecules: calculated positions (Å); atoms in the order of the SMILES, hydrogens last

| atom | x (Å) | y (Å) | z (Å) |
| --- | --- | --- | --- |
| C1 | -2.00 | 1.41 | 0.75 |
| C2 | -0.89 | 1.46 | -0.27 |
| O3 | -1.12 | 1.46 | -1.46 |
| C4 | 0.53 | 1.49 | 0.24 |
| C5 | 0.83 | 0.45 | 1.30 |
| C6 | 2.19 | -0.20 | 1.30 |
| C7 | 0.99 | -0.98 | 0.88 |
| O8 | 0.92 | -1.26 | -0.50 |
| C9 | -0.33 | -1.60 | -0.93 |
| C10 | -0.36 | -1.75 | -2.41 |
| O11 | -1.26 | -1.72 | -0.18 |
| H12 | -2.05 | 0.39 | 1.14 |
| H13 | -1.79 | 2.08 | 1.59 |
| H14 | -2.94 | 1.67 | 0.29 |
| H15 | 0.71 | 2.49 | 0.66 |
| H16 | 1.19 | 1.37 | -0.62 |
| H17 | 0.36 | 0.61 | 2.26 |
| H18 | 2.65 | -0.45 | 2.25 |
| H19 | 2.87 | 0.10 | 0.52 |
| H20 | 0.60 | -1.76 | 1.51 |
| H21 | -1.24 | -2.31 | -2.70 |
| H22 | 0.55 | -2.23 | -2.77 |
| H23 | -0.42 | -0.75 | -2.84 |

Bonds of each atom but hydrogen, with their lengths:
C1: C2 1.51, H12 1.09, H13 1.09, H14 1.08
C2: C1 1.51, O3 1.21, C4 1.51
O3: C2 1.21
C4: C2 1.51, C5 1.51, H15 1.10, H16 1.09
C5: C4 1.51, C6 1.51, C7 1.50, H17 1.08
C6: C5 1.51, C7 1.49, H18 1.08, H19 1.08
C7: C5 1.50, C6 1.49, O8 1.41, H20 1.08
O8: C7 1.41, C9 1.36
C9: O8 1.36, C10 1.49, O11 1.20
C10: C9 1.49, H21 1.08, H22 1.09, H23 1.09
O11: C9 1.20

Double bonds: C2=O3, C9=O11

SMILES: CC(=O)C[C@@H]1C[C@@H]1OC(C)=O


| atom | x (Å) | y (Å) | z (Å) |
| --- | --- | --- | --- |
| C1 | -4.90 | -1.66 | 0.87 |
| O2 | -4.24 | -1.35 | -0.34 |
| C3 | -2.99 | -0.83 | -0.25 |
| C4 | -2.35 | -0.55 | -1.46 |
| C5 | -1.08 | -0.01 | -1.47 |
| C6 | -0.40 | 0.26 | -0.27 |
| C7 | 0.95 | 0.86 | -0.28 |
| C8 | 1.61 | 1.33 | -1.35 |
| C9 | 2.98 | 1.83 | -1.02 |
| C10 | 2.98 | 1.87 | 0.52 |
| C11 | 1.81 | 0.97 | 0.96 |
| S12 | 2.31 | -0.66 | 1.61 |
| C13 | 3.05 | -1.41 | 0.15 |
| C14 | -1.05 | -0.03 | 0.92 |
| C15 | -2.33 | -0.57 | 0.95 |
| H16 | -5.86 | -2.07 | 0.59 |
| H17 | -5.04 | -0.77 | 1.48 |
| H18 | -4.34 | -2.40 | 1.44 |
| H19 | -2.88 | -0.76 | -2.38 |
| H20 | -0.61 | 0.18 | -2.42 |
| H21 | 1.22 | 1.34 | -2.36 |
| H22 | 3.75 | 1.15 | -1.41 |
| H23 | 3.18 | 2.81 | -1.46 |
| H24 | 3.92 | 1.56 | 0.96 |
| H25 | 2.77 | 2.89 | 0.85 |
| H26 | 1.27 | 1.40 | 1.79 |
| H27 | 3.94 | -0.86 | -0.16 |
| H28 | 3.34 | -2.42 | 0.44 |
| H29 | 2.33 | -1.46 | -0.66 |
| H30 | -0.55 | 0.14 | 1.87 |
| H31 | -2.80 | -0.78 | 1.90 |

Bonds of each atom but hydrogen, with their lengths:
C1: O2 1.41, H16 1.08, H17 1.09, H18 1.09
O2: C1 1.41, C3 1.36
C3: O2 1.36, C4 1.40, C15 1.39
C4: C3 1.40, C5 1.38, H19 1.08
C5: C4 1.38, C6 1.41, H20 1.08
C6: C5 1.41, C7 1.48, C14 1.39
C7: C6 1.48, C8 1.34, C11 1.51
C8: C7 1.34, C9 1.50, H21 1.08
C9: C8 1.50, C10 1.54, H22 1.10, H23 1.09
C10: C9 1.54, C11 1.54, H24 1.08, H25 1.09
C11: C7 1.51, C10 1.54, S12 1.82, H26 1.08
S12: C11 1.82, C13 1.80
C13: S12 1.80, H27 1.09, H28 1.09, H29 1.08
C14: C6 1.39, C15 1.39, H30 1.09
C15: C3 1.39, C14 1.39, H31 1.08

Double bond: C7=C8
Aromatic bonds: C3:C4, C3:C15, C4:C5, C5:C6, C6:C14, C14:C15

SMILES: COc1ccc(C2=CCC[C@@H]2SC)cc1


| atom | x (Å) | y (Å) | z (Å) |
| --- | --- | --- | --- |
| C1 | 1.44 | 0.38 | -1.31 |
| C2 | -0.06 | 0.16 | -1.41 |
| C3 | -0.83 | 0.56 | -0.14 |
| N4 | -0.49 | -0.18 | 1.07 |
| C5 | -0.57 | -1.57 | 0.98 |
| C6 | 0.24 | -2.43 | 1.82 |
| O7 | 0.53 | -2.33 | 0.42 |
| C8 | -0.60 | 2.02 | 0.14 |
| O9 | 0.11 | 2.46 | 1.00 |
| O10 | -1.26 | 2.81 | -0.73 |
| H11 | 1.86 | -0.23 | -0.51 |
| H12 | 1.93 | 0.08 | -2.24 |
| H13 | 1.69 | 1.42 | -1.12 |
| H14 | -0.27 | -0.89 | -1.61 |
| H15 | -0.48 | 0.73 | -2.24 |
| H16 | -1.90 | 0.42 | -0.33 |
| H17 | 0.37 | 0.16 | 1.48 |
| H18 | -1.53 | -1.93 | 0.64 |
| H19 | 0.98 | -1.97 | 2.47 |
| H20 | -0.14 | -3.39 | 2.15 |
| H21 | -1.02 | 3.72 | -0.51 |

Bonds of each atom but hydrogen, with their lengths:
C1: C2 1.52, H11 1.09, H12 1.09, H13 1.09
C2: C1 1.52, C3 1.54, H14 1.09, H15 1.09
C3: C2 1.54, N4 1.46, C8 1.50, H16 1.10
N4: C3 1.46, C5 1.40, H17 1.01
C5: N4 1.40, C6 1.45, O7 1.45, H18 1.08
C6: C5 1.45, O7 1.43, H19 1.09, H20 1.08
O7: C5 1.45, C6 1.43
C8: C3 1.50, O9 1.20, O10 1.35
O9: C8 1.20
O10: C8 1.35, H21 0.97

Double bond: C8=O9

SMILES: CC[C@@H](N[C@@H]1CO1)C(=O)O


| atom | x (Å) | y (Å) | z (Å) |
| --- | --- | --- | --- |
| C1 | -0.94 | 1.87 | -0.34 |
| C2 | -0.71 | 0.58 | -0.63 |
| C3 | -0.49 | 0.10 | -2.03 |
| C4 | -0.67 | -0.45 | 0.47 |
| C5 | 0.76 | -0.65 | 0.99 |
| O6 | 1.51 | -1.24 | -0.03 |
| O7 | 1.34 | 0.53 | 1.44 |
| C8 | 0.73 | -1.56 | 2.17 |
| N9 | 0.67 | -2.30 | 3.06 |
| H10 | -1.13 | 2.19 | 0.68 |
| H11 | -0.96 | 2.62 | -1.11 |
| H12 | -0.53 | 0.93 | -2.74 |
| H13 | -1.26 | -0.62 | -2.31 |
| H14 | 0.47 | -0.40 | -2.12 |
| H15 | -1.27 | -0.13 | 1.31 |
| H16 | -1.04 | -1.41 | 0.12 |
| H17 | 2.42 | -1.30 | 0.27 |
| H18 | 1.11 | 1.22 | 0.80 |

Bonds of each atom but hydrogen, with their lengths:
C1: C2 1.34, H10 1.09, H11 1.08
C2: C1 1.34, C3 1.50, C4 1.51
C3: C2 1.50, H12 1.09, H13 1.09, H14 1.09
C4: C2 1.51, C5 1.53, H15 1.08, H16 1.09
C5: C4 1.53, O6 1.40, O7 1.39, C8 1.49
O6: C5 1.40, H17 0.96
O7: C5 1.39, H18 0.97
C8: C5 1.49, N9 1.16
N9: C8 1.16

Double bond: C1=C2
Triple bond: C8#N9

SMILES: C=C(C)CC(O)(O)C#N


| atom | x (Å) | y (Å) | z (Å) |
| --- | --- | --- | --- |
| C1 | -5.26 | 1.09 | 0.71 |
| C2 | -4.11 | 1.07 | 1.06 |
| C3 | -2.71 | 1.03 | 1.46 |
| C4 | -1.88 | 0.21 | 0.48 |
| C5 | -0.43 | 0.16 | 0.89 |
| O6 | 0.03 | 0.66 | 1.88 |
| O7 | 0.30 | -0.51 | -0.02 |
| C8 | 1.73 | -0.58 | 0.22 |
| C9 | 2.01 | -1.71 | 1.19 |
| C10 | 2.36 | -0.77 | -1.14 |
| B11 | 2.04 | 0.41 | -2.14 |
| O12 | 1.93 | 1.67 | -1.64 |
| O13 | 1.89 | 0.25 | -3.49 |
| H14 | -6.28 | 1.11 | 0.41 |
| H15 | -2.62 | 0.61 | 2.46 |
| H16 | -2.31 | 2.04 | 1.52 |
| H17 | -2.25 | -0.82 | 0.42 |
| H18 | -1.94 | 0.62 | -0.53 |
| H19 | 2.03 | 0.37 | 0.65 |
| H20 | 1.52 | -1.54 | 2.14 |
| H21 | 1.67 | -2.66 | 0.77 |
| H22 | 3.09 | -1.78 | 1.36 |
| H23 | 3.44 | -0.83 | -1.02 |
| H24 | 2.04 | -1.74 | -1.55 |
| H25 | 1.76 | 2.32 | -2.33 |
| H26 | 1.95 | -0.66 | -3.77 |

Bonds of each atom but hydrogen, with their lengths:
C1: C2 1.20, H14 1.06
C2: C1 1.20, C3 1.46
C3: C2 1.46, C4 1.52, H15 1.09, H16 1.09
C4: C3 1.52, C5 1.51, H17 1.10, H18 1.09
C5: C4 1.51, O6 1.20, O7 1.35
O6: C5 1.20
O7: C5 1.35, C8 1.45
C8: O7 1.45, C9 1.52, C10 1.51, H19 1.09
C9: C8 1.52, H20 1.08, H21 1.09, H22 1.10
C10: C8 1.51, B11 1.58, H23 1.09, H24 1.10
B11: C10 1.58, O12 1.36, O13 1.37
O12: B11 1.36, H25 0.96
O13: B11 1.37, H26 0.95

Double bond: C5=O6
Triple bond: C1#C2

SMILES: C#CCCC(=O)O[C@@H](C)CB(O)O


| atom | x (Å) | y (Å) | z (Å) |
| --- | --- | --- | --- |
| C1 | 0.84 | -0.01 | -4.70 |
| C2 | 0.42 | 0.03 | -3.26 |
| C3 | -0.74 | 0.68 | -2.86 |
| C4 | -1.11 | 0.71 | -1.52 |
| C5 | -0.32 | 0.09 | -0.56 |
| C6 | -0.75 | 0.13 | 0.84 |
| N7 | -0.07 | -0.41 | 1.78 |
| C8 | -0.65 | -0.33 | 3.07 |
| O9 | -1.83 | -0.48 | 3.29 |
| C10 | 0.38 | -0.09 | 4.16 |
| N11 | -0.14 | 0.05 | 5.50 |
| C12 | 0.85 | -0.56 | -0.95 |
| C13 | 1.22 | -0.58 | -2.28 |
| H14 | 0.84 | -1.04 | -5.07 |
| H15 | 1.84 | 0.39 | -4.83 |
| H16 | 0.15 | 0.56 | -5.32 |
| H17 | -1.37 | 1.16 | -3.60 |
| H18 | -2.03 | 1.21 | -1.22 |
| H19 | -1.68 | 0.65 | 1.06 |
| H20 | 1.08 | -0.93 | 4.12 |
| H21 | 0.96 | 0.79 | 3.89 |
| H22 | -0.75 | 0.86 | 5.54 |
| H23 | -0.73 | -0.74 | 5.71 |
| H24 | 1.46 | -1.03 | -0.19 |
| H25 | 2.13 | -1.09 | -2.58 |

Bonds of each atom but hydrogen, with their lengths:
C1: C2 1.50, H14 1.09, H15 1.08, H16 1.09
C2: C1 1.50, C3 1.39, C13 1.40
C3: C2 1.39, C4 1.39, H17 1.08
C4: C3 1.39, C5 1.39, H18 1.09
C5: C4 1.39, C6 1.47, C12 1.39
C6: C5 1.47, N7 1.28, H19 1.09
N7: C6 1.28, C8 1.42
C8: N7 1.42, O9 1.21, C10 1.52
O9: C8 1.21
C10: C8 1.52, N11 1.44, H20 1.09, H21 1.09
N11: C10 1.44, H22 1.01, H23 1.01
C12: C5 1.39, C13 1.38, H24 1.08
C13: C2 1.40, C12 1.38, H25 1.09

Double bonds: C6=N7, C8=O9
Aromatic bonds: C2:C3, C2:C13, C3:C4, C4:C5, C5:C12, C12:C13

SMILES: Cc1ccc(/C=N/C(=O)CN)cc1